Distorted molecules, calculated positions (Å), relaxed positions (Å), forces (meV/Å, ±9) and work on the way back, half of force times distance (meV). Atoms in the order of the SMILES, hydrogens last

CC(=O)C/C=C/c1cccc(C(N)=O)c1

28
positions, relaxed positions, forces, work
C 4.021 2.040 -2.501 4.057 2.029 -2.417 1652 -2226 8479 398
C 2.853 1.672 -1.501 2.921 1.728 -1.475 3475 4179 -1195 220
O 2.239 2.617 -1.050 2.201 2.596 -1.035 -873 -906 248 28
C 2.844 0.314 -1.106 2.738 0.266 -1.102 -9740 562 -2025 499
C 1.576 -0.057 -0.326 1.477 0.006 -0.351 -3381 856 577 187
C 0.533 -0.886 -0.728 0.564 -0.892 -0.731 978 2848 4083 0
C -0.792 -1.182 -0.037 -0.704 -1.173 -0.045 5170 3369 -861 246
C -1.488 -2.298 -0.262 -1.394 -2.351 -0.336 3057 -1993 -4534 364
C -2.647 -2.520 0.266 -2.583 -2.664 0.315 -4113 -4908 2952 294
C -3.190 -1.751 1.347 -3.109 -1.795 1.257 6884 1140 -4974 478
C -2.490 -0.626 1.624 -2.450 -0.597 1.536 3343 3789 -1539 190
C -3.050 0.442 2.525 -3.081 0.320 2.537 -4746 -7905 4172 581
N -2.829 1.703 2.423 -2.678 1.624 2.497 2575 548 -3421 46
O -3.879 -0.165 3.409 -3.891 -0.079 3.352 3147 3719 -2845 222
C -1.175 -0.282 0.869 -1.256 -0.295 0.892 -5293 -331 3354 255
H 3.850 1.617 -3.316 3.824 1.623 -3.402 -1303 -3275 -7354 323
H 4.150 3.017 -2.507 4.205 3.101 -2.491 213 4427 -397 189
H 5.018 1.603 -2.095 4.972 1.544 -2.076 -1649 435 -515 20
H 3.497 -0.077 -0.604 3.614 -0.004 -0.500 8102 -2698 5727 673
H 2.871 -0.331 -1.901 2.795 -0.342 -2.007 -109 -1250 -2777 158
H 1.300 0.656 0.489 1.321 0.605 0.537 784 -719 -366 18
H 0.846 -1.372 -1.518 0.757 -1.489 -1.617 559 -3125 -4243 368
H -1.034 -2.956 -1.064 -0.986 -3.034 -1.071 -840 426 1168 -41
H -2.970 -3.655 0.105 -3.096 -3.587 0.083 -225 2767 240 106
H -4.001 -2.020 1.733 -4.028 -2.015 1.782 -6579 -1799 3490 170
H -3.135 2.301 3.126 -3.194 2.259 3.080 -402 1359 917 -38
H -2.196 1.901 1.600 -2.258 1.996 1.666 -1252 711 1879 135
H -0.738 0.660 1.138 -0.735 0.624 1.121 567 2 -244 3

Sum of the work: 6091 meV. Energy above the relaxed shape: 5935 meV

OC[C@@H](CCl)C(F)F

15
positions, relaxed positions, forces, work
O -1.473 -1.619 -0.286 -1.456 -1.630 -0.266 217 20 46 2
C -1.260 -0.255 0.059 -1.239 -0.266 0.062 1624 -825 -1488 19
C 0.241 -0.123 0.342 0.244 -0.116 0.348 30 50 370 1
C 1.116 -0.601 -0.832 1.109 -0.577 -0.812 93 1843 1027 32
Cl 0.843 0.410 -2.300 0.849 0.416 -2.282 120 -282 239 2
C 0.549 1.310 0.770 0.573 1.299 0.757 1412 -692 -822 26
F -0.157 1.651 1.853 -0.148 1.641 1.859 -91 93 390 0
F 1.914 1.381 1.094 1.886 1.383 1.101 -1246 68 -106 17
H -2.391 -1.762 -0.503 -2.382 -1.748 -0.481 -203 90 -29 -1
H -1.792 0.003 0.912 -1.810 0.022 0.946 -1093 554 1529 41
H -1.501 0.403 -0.773 -1.525 0.384 -0.770 -223 83 -71 2
H 0.509 -0.755 1.212 0.494 -0.755 1.200 -191 162 -394 4
H 0.860 -1.592 -1.052 0.860 -1.596 -1.080 -290 -1276 -517 10
H 2.165 -0.509 -0.541 2.163 -0.495 -0.568 -194 -16 -307 4
H 0.374 2.030 -0.027 0.381 2.040 -0.016 35 131 133 2

Sum of the work: 162 meV. Energy above the relaxed shape: 160 meV

CCCc1cccc(OC(C)=O)c1

27
positions, relaxed positions, forces, work
C -1.662 -0.364 -2.185 -1.747 -0.300 -2.314 3029 15690 -9317 974
C -0.474 -0.325 -3.098 -0.420 -0.354 -3.060 1981 -1473 2224 117
C 0.735 -0.987 -2.069 0.708 -0.975 -2.231 -2955 -4787 -7777 641
C 0.913 -0.156 -1.024 1.034 -0.159 -1.010 1501 -395 3006 112
C 1.752 0.859 -1.168 1.800 1.005 -1.121 5014 8097 -765 693
C 2.138 1.756 -0.140 2.058 1.796 -0.010 -4190 -4653 2718 251
C 1.456 1.232 1.302 1.548 1.444 1.236 16067 22658 -5220 3313
C 0.786 0.336 1.377 0.791 0.291 1.338 -10545 -17301 -1368 390
O 0.392 -0.038 2.589 0.340 -0.079 2.604 -4283 -1401 2541 159
C -1.046 -0.058 2.796 -1.009 -0.129 2.793 278 1074 -3034 -28
C -1.233 -0.483 4.242 -1.313 -0.564 4.194 -7665 -6172 -8463 760
O -1.866 0.222 1.863 -1.813 0.144 1.947 3417 -1312 4357 325
C 0.640 -0.506 0.212 0.535 -0.514 0.239 -4337 -1852 3231 279
H -1.991 -1.125 -2.139 -2.078 -1.303 -2.039 -6631 -17880 2193 1989
H -1.605 0.182 -1.374 -1.665 0.284 -1.399 69 2653 3882 85
H -2.586 0.012 -2.994 -2.522 0.150 -2.933 1967 40 2490 142
H -0.626 -0.906 -4.015 -0.536 -0.930 -3.979 212 -60 395 17
H -0.137 0.669 -3.372 -0.124 0.655 -3.357 -56 142 97 -1
H 1.561 -1.107 -2.756 1.602 -1.067 -2.851 741 482 154 18
H 0.488 -2.103 -1.917 0.420 -1.984 -1.929 -231 1863 461 116
H 2.209 1.196 -2.143 2.196 1.287 -2.088 -907 -886 614 -18
H 2.510 2.753 -0.157 2.657 2.689 -0.110 687 156 -325 38
H 1.692 2.023 2.026 1.734 2.043 2.116 -320 -921 271 -4
H -2.393 -0.654 4.262 -2.387 -0.582 4.341 1980 865 705 65
H -0.914 -1.506 4.341 -0.893 -1.554 4.366 612 -414 -271 13
H -0.864 -0.010 4.931 -0.847 0.118 4.900 3757 5719 6882 291
H -0.107 -1.318 0.293 -0.065 -1.405 0.357 804 69 320 24

Sum of the work: 10762 meV. Energy above the relaxed shape: 9877 meV